Electron affinities of radicals (computed, isolated molecules, 298.15 K, machine-learned potential, ±2 kJ/mol)

radical,anion,electron affinity (kJ/mol)
C=CCC([NH])O,C=CCC([NH-])O,149.2
CC#CCC([NH])(O)C1CC1,CC#CCC([NH-])(O)C1CC1,158.9
CC#CC([NH])(O)Cc1ccncc1,CC#CC([NH-])(O)Cc1ccncc1,190.3
C=CCC([NH])(O)c1ccc(C#N)cc1,C=CCC([NH-])(O)c1ccc(C#N)cc1,213.4
CC#CC([NH])(O)CS(C)(=O)=O,CC#CC([NH-])(O)CS(C)(=O)=O,213.9
C=CCC(N)[O],C=CCC(N)[O-],220.8
CC#CCC(N)([O])C1CC1,CC#CCC(N)([O-])C1CC1,230.5
[CH2]S(=O)(=O)CC(N)(O)C#CC,[CH2-]S(=O)(=O)CC(N)(O)C#CC,241.8
CC#CC(N)(O)[CH]S(C)(=O)=O,CC#CC(N)(O)[CH-]S(C)(=O)=O,245.7
CC#CC(N)([O])Cc1ccncc1,CC#CC(N)([O-])Cc1ccncc1,264.3
C=CCC(N)([O])c1ccc(C#N)cc1,C=CCC(N)([O-])c1ccc(C#N)cc1,289.5
CC#CC(N)([O])CS(C)(=O)=O,CC#CC(N)([O-])CS(C)(=O)=O,307.6